Tautomers, computed (gas phase, 298.15 K, from a machine-learned potential, ±0.9 kcal/mol)

tautomer A	tautomer B	ΔH (A to B) (kcal/mol)	ΔG (A to B) (kcal/mol)
CCC1CCC(C)C(N=C(O)N=c2nc(P(C)C)o[nH]2)C1	CCC1CCC(C)C(NC(=O)Nc2noc(P(C)C)n2)C1	-39.0	-39.6
CCC1CCC(C)C(N=C(O)Nc2noc(P(C)C)n2)C1	CCC1CCC(C)C(NC(=O)Nc2noc(P(C)C)n2)C1	-17.7	-17.6
CCC1CCC(C)C(NC(=O)N=c2nc(P(C)C)o[nH]2)C1	CCC1CCC(C)C(NC(=O)Nc2noc(P(C)C)n2)C1	-18.7	-19.0
CCC1CCC(C)C(NC(O)=Nc2noc(P(C)C)n2)C1	CCC1CCC(C)C(NC(=O)Nc2noc(P(C)C)n2)C1	-10.0	-10.3